A distorted molecule, calculated positions (Å) and forces (eV/Å, ±0.009). Atoms in the order of the SMILES, hydrogens last

## O=C(CC1CC1)OO

Energy above the relaxed shape: 0.739 eV

Positions:
O1 0.768 1.748 -1.350
C2 0.150 0.612 -1.345
C3 0.445 -0.598 -0.641
C4 -0.385 -0.604 0.629
C5 0.060 0.246 1.765
C6 0.137 -1.279 1.800
O7 -0.793 0.510 -2.309
O8 -1.214 1.766 -2.942
H9 0.310 -1.480 -1.226
H10 1.530 -0.526 -0.426
H11 -1.427 -0.714 0.438
H12 -0.738 0.753 2.364
H13 0.945 0.825 1.661
H14 1.168 -1.694 1.729
H15 -0.538 -1.803 2.442
H16 -0.510 2.315 -2.483

Forces:
O1 -1.864 -3.851 1.318
C2 1.642 6.756 -4.001
C3 1.218 -0.357 1.636
C4 0.232 0.128 -1.395
C5 -1.747 0.063 1.005
C6 1.912 -0.152 1.021
O7 -1.273 -1.357 0.343
O8 1.644 -0.287 1.392
H9 -0.422 -0.485 -0.541
H10 -0.587 -0.122 0.214
H11 -0.643 0.135 -0.041
H12 0.884 -0.671 -0.602
H13 0.609 0.166 -0.149
H14 -1.013 0.228 0.122
H15 -0.142 -0.184 0.213
H16 -0.450 -0.012 -0.533